Conformers of O=C(CCO)[C@H](O)[SiH3], calculated (isolated molecules, atoms numbered as in the SMILES, hydrogens last, ±0.4 kJ/mol)

| conformer | shape | relative energy (kJ/mol) |
| --- | --- | --- |
| 1 | O1-C2-C3-C4 13°; C2-C3-C4-O5 -66°; C3-C4-O5-H13 65°; O1-C2-C6-O7 10°; C2-C6-O7-H15 -6°; hydrogen bond O5-H···O1 2.16 Å; hydrogen bond O7-H···O1 2.00 Å | 0.00 |
| 2 | O1-C2-C3-C4 -64°; C2-C3-C4-O5 -65°; C3-C4-O5-H13 170°; O1-C2-C6-O7 6°; C2-C6-O7-H15 -1°; hydrogen bond O7-H···O1 2.00 Å | 5.62 |
| 3 | O1-C2-C3-C4 83°; C2-C3-C4-O5 62°; C3-C4-O5-H13 -172°; O1-C2-C6-O7 -165°; C2-C6-O7-H15 51°; hydrogen bond O7-H···O5 1.94 Å | 10.36 |
| 4 | O1-C2-C3-C4 13°; C2-C3-C4-O5 176°; C3-C4-O5-H13 75°; O1-C2-C6-O7 9°; C2-C6-O7-H15 -6°; hydrogen bond O7-H···O1 1.99 Å | 12.84 |
| 5 | O1-C2-C3-C4 1°; C2-C3-C4-O5 -63°; C3-C4-O5-H13 68°; O1-C2-C6-O7 -166°; C2-C6-O7-H15 -83°; hydrogen bond O5-H···O1 2.17 Å | 16.93 |